Enthalpies of isomers (calculated, gas phase, 298.15 K)

**C6H11N3O2 (±0.009 eV)**

isomer,ΔH relative to the lowest isomer listed (eV)
NC[C@@H]1C(=O)NC(=O)[C@@H]1CN,0.130
NC[C@@H]1C(=O)NC(=O)[C@H]1CN,0.000

**C9H11NO (±0.02 eV)**

isomer,ΔH relative to the lowest isomer listed (eV)
C=CO[C@@H](C#N)/C=C/C1CC1,2.304
C=CO[C@@H](/C=C\C#N)C1CC1,2.018
C=CC[C@@H](/C=C\C#N)OC=C,1.778
C=CO[C@@H](C#N)/C=C/C(=C)C,1.757
C=C/C=C/[C@@H](CC#N)OC=C,1.667
C=CO[C@@H](/C=C/C#N)C(=C)C,1.657
N#CC/C=C/[C@@H](C=O)C1CC1,1.449
N#C/C=C\[C@@H](C=O)C1CCC1,1.255
C=C(C)/C=C/[C@@H](C=O)CC#N,0.821
C/C=C/[C@@H](O)c1ccncc1,0.181
C[C@@H](O)/C=C/c1ccncc1,0.056
C=C[C@@H](O)c1ccc(N)cc1,0.000